Bonds broken and formed (computed, gas phase, 298.15 K, bond dissociation enthalpies in kcal/mol, ±0.5 kcal/mol)

CSc1csc(CN)n1 + CCl (chloromethane) → CCN (ethylamine) + CSc1csc(Cl)n1; broken C-C in CSc1csc(CN)n1 96.6, C-Cl in CCl (chloromethane) 83.6; formed C-C in CCN (ethylamine) 82.5, C-Cl in CSc1csc(Cl)n1 92.7; ΔH 180.2 - 175.2 = 5.0 kcal/mol